Computed isomers (gas phase, 298.15 K)

C7H8O3 (±1.9 kJ/mol)

| isomer | relative enthalpy (kJ/mol) |
| --- | --- |
| C=C(C)[C@H]1CC(=O)OC1=O | 0.0 |
| CC(=O)Oc1cocc1C | 65.9 |
| C=C[C@H]1C[C@H](C=O)C(=O)O1 | 78.0 |
| CC(=O)c1cocc1CO | 85.1 |
| O=c1ccoc(CCO)c1 | 97.7 |
| CC(=O)CC#CCC(=O)O | 124.1 |
| CC#C[C@H]1O[C@@H]1OC(C)=O | 256.5 |
| C#CCO/C=C/C(=O)OC | 268.5 |

C8H12O3 (±0.9 kJ/mol)

| isomer | relative enthalpy (kJ/mol) |
| --- | --- |
| C=CO[C@H](/C=C/C=O)CCO | 0.0 |
| C=CO[C@H](/C=C\C=O)CCO | 6.3 |

C12H23NS (±1 kJ/mol)

| isomer | relative enthalpy (kJ/mol) |
| --- | --- |
| CC(C)[C@H]1CC[C@@H]2NCCC[C@@]2(C)S1 | 0.0 |
| CC(C)[C@H]1CC[C@H]2NCCC[C@@]2(C)S1 | 5.3 |
| CC(C)[C@H]1CC[C@@H]2NCCC[C@]2(C)S1 | 10.3 |
| CC(C)[C@H]1CC[C@H]2NCCC[C@]2(C)S1 | 15.7 |

C6H9ClO (±0.8 kJ/mol)

| isomer | relative enthalpy (kJ/mol) |
| --- | --- |
| O/C=C\[C@H]1C[C@@H]1CCl | 0.0 |
| O/C=C\[C@H]1C[C@H]1CCl | 8.0 |
| O/C=C/[C@H]1C[C@H]1CCl | 12.5 |
| O/C=C/[C@H]1C[C@@H]1CCl | 13.0 |